Reaction thermochemistry, calculated (isolated molecules, 298.15 K, from a machine-learned potential, ±0.7 kcal/mol)

reaction: type; ΔH (kcal/mol); Gibbs energy of reaction (kcal/mol)
CN(C)c1ccncc1C(N)=O + O[N+](=O)[O-] ⇌ CN(C)c1c(C(N)=O)cncc1[N+](=O)[O-] + O: nitration of the aromatic ring with nitric acid; -22.5; -21.2
CN(C)c1ccncc1C(N)=O + C ⇌ Cc1cnccc1N(C)C + NC=O: exchange of groups with methane; 8.5; 5.8
CCC(=O)OCC=O + [H][H] ⇌ CCC(=O)OCCO: hydrogenation of the C=O bond; -20.0; -11.1
CCC(=O)OCC=O + C#N ⇌ CCC(=O)OCC(O)C#N: addition of hydrogen cyanide to the carbonyl group; -14.8; -3.5
COCCCc1ccccc1 + ClCl ⇌ COCCCc1cccc(Cl)c1 + Cl: chlorination of the aromatic ring; -30.0; -29.3
COCCCc1ccccc1 + C ⇌ CCCc1ccccc1 + COC: exchange of groups with methane; 6.5; 4.2
C=CC(Cl)CO + BrBr ⇌ OCC(Cl)C(Br)CBr: addition of bromine to the C=C bond; -27.7; -16.4
C=CC(Cl)CO + ClCl ⇌ C=CC(Cl)C(O)Cl + Cl: chlorination of a saturated carbon; -31.7; -31.0
CC(=O)Nc1cccc(OCS(C)(=O)=O)c1 + O[N+](=O)[O-] ⇌ CC(=O)Nc1cccc(OCS(C)(=O)=O)c1[N+](=O)[O-] + O: nitration of the aromatic ring with nitric acid; -25.0; -23.2
CC(=O)Nc1cccc(OCS(C)(=O)=O)c1 + C ⇌ CC + CS(=O)(=O)COc1cccc(NC=O)c1: exchange of groups with methane; 8.7; 8.6
CSC1CCCC1C(C)C + OO ⇌ CC(C)C1CCCC1S(C)=O + O: oxidation of the sulfur atom with hydrogen peroxide; -53.1; -51.5
CSC1CCCC1C(C)C + ClCl ⇌ CSC1CCCC1(Cl)C(C)C + Cl: chlorination of a saturated carbon; -32.1; -31.3